## Electron affinities of radicals, calculated (gas phase, 298.15 K, ±0.019 eV)

| radical | anion | electron affinity (eV) |
| --- | --- | --- |
| [C]#CC1CS1 | [C-]#CC1CS1 | 3.272 |
| N#CC1=CCCC1C[O] | N#CC1=CCCC1C[O-] | 2.347 |